Computed proton affinities (isolated molecules, 298.15 K, machine-learned potential, ±0.5 kcal/mol):

**C=CCCC(C)OS(=O)(=O)O**

ion formed,atom,proton affinity (kcal/mol)
C=CCCC(C)OS(=O)(O)=[OH+],O,193.6
C=CCCC(C)[OH+]S(=O)(=O)O,O,182.3
C=CCCC(C)OS(=O)(=O)[OH2+],O,178.0

**C=CCCC(C)P(C)(C)=O**

ion formed,atom,proton affinity (kcal/mol)
C=CCCC(C)P(C)(C)=[OH+],O,224.6

**C=CCCC(C)S**

ion formed,atom,proton affinity (kcal/mol)
C=CCCC(C)[SH2+],S,196.9

**C=CCCC(C)SC**

ion formed,atom,proton affinity (kcal/mol)
C=CCCC(C)[SH+]C,S,208.1

**CC(=O)C(C)CCC#N**

ion formed,atom,proton affinity (kcal/mol)
CC(=[OH+])C(C)CCC#N,O,200.0
CC(=O)C(C)CCC#[NH+],N,193.5

**CC(=O)C(C)CCC(C)(C)C**

ion formed,atom,proton affinity (kcal/mol)
CC(=[OH+])C(C)CCC(C)(C)C,O,200.8

**CC(=O)C(C)CCC(C)C**

ion formed,atom,proton affinity (kcal/mol)
CC(=[OH+])C(C)CCC(C)C,O,202.6

**CC(=O)C(C)CCC(F)(F)F**

ion formed,atom,proton affinity (kcal/mol)
CC(=[OH+])C(C)CCC(F)(F)F,O,198.3

**CC(=O)C(C)CCC(N)=O**

ion formed,atom,proton affinity (kcal/mol)
CC(=O)C(C)CCC(N)=[OH+],O,225.2

**CC(=O)C(C)CCCO**

ion formed,atom,proton affinity (kcal/mol)
CC(=[OH+])C(C)CCCO,O,214.4

**CC(=O)C(C)CCF**

ion formed,atom,proton affinity (kcal/mol)
CC(=[OH+])C(C)CCF,O,205.0